# Bond dissociation enthalpy by substituent, computed (gas phase, 298.15 K, ±0.02 eV)

substituent: molecule; product; bond dissociation enthalpy (eV)
dimethylamino: CN(C)c1nc(Cc2ccccc2)co1; CN(C)c1nc(Cc2ccccc2)[c]o1 + [H]; 5.296
amino: Nc1nc(Cc2ccccc2)co1; Nc1nc(Cc2ccccc2)[c]o1 + [H]; 5.311
isopropyl: CC(C)c1nc(Cc2ccccc2)co1; CC(C)c1nc(Cc2ccccc2)[c]o1 + [H]; 5.272
fluoro: Fc1nc(Cc2ccccc2)co1; Fc1nc(Cc2ccccc2)[c]o1 + [H]; 5.329
hydroxy: Oc1nc(Cc2ccccc2)co1; Oc1nc(Cc2ccccc2)[c]o1 + [H]; 5.323

acetamido: CC(=O)NN1CCN(Cl)CC1; CC(=O)NN1[CH]CN(Cl)CC1 + [H]; 4.143
amino: NN1CCN(Cl)CC1; NN1[CH]CN(Cl)CC1 + [H]; 4.076
methyl: CN1CCN(Cl)CC1; CN1[CH]CN(Cl)CC1 + [H]; 4.034
vinyl: C=CN1CCN(Cl)CC1; C=CN1[CH]CN(Cl)CC1 + [H]; 3.995
methoxy: CON1CCN(Cl)CC1; CON1[CH]CN(Cl)CC1 + [H]; 4.143

hydroxymethyl: O=C(CCO)OCF; O=C(CCO)O[CH]F + [H]; 4.414
phenyl: O=C(Cc1ccccc1)OCF; O=C(Cc1ccccc1)O[CH]F + [H]; 4.408
formyl: O=CCC(=O)OCF; O=CCC(=O)O[CH]F + [H]; 4.428
tert-butyl: CC(C)(C)CC(=O)OCF; CC(C)(C)CC(=O)O[CH]F + [H]; 4.404
methyl: CCC(=O)OCF; CCC(=O)O[CH]F + [H]; 4.405